Isomers (computed, isolated molecules, 298.15 K)

C9H9N3 (±2 kJ/mol)

isomer,enthalpy above the lowest of these (kJ/mol)
CCc1cnnc2cnccc12,96.5
NNc1cc2ccccc2cn1,53.0
N#Cc1ccc(CC(=N)N)cc1,0.0

C10H10O2S (±1 kJ/mol)

isomer,enthalpy above the lowest of these (kJ/mol)
O=C1OC[C@H](S)[C@@H]1c1ccccc1,2.1
O=C1OC[C@H](S)[C@H]1c1ccccc1,0.0

C5H6F3NO3 (±0.9 kJ/mol)

isomer,enthalpy above the lowest of these (kJ/mol)
N/C(O)=C\C(=O)COC(F)(F)F,22.6
N/C(O)=C/C(=O)COC(F)(F)F,0.0

C7H14O2Si (±0.8 kJ/mol)

isomer,enthalpy above the lowest of these (kJ/mol)
CC(C)/C=C\C(=O)OC[SiH3],7.8
CC(C)/C=C/C(=O)OC[SiH3],0.0